## Bonds broken and formed, computed (isolated molecules, 298.15 K, bond dissociation enthalpies in kcal/mol, ±0.5 kcal/mol)

CC(=O)c1ccc(Cl)[nH]1 + CCl → CC(C)=O + Clc1ccc(Cl)[nH]1; broken C-C in CC(=O)c1ccc(Cl)[nH]1 110.8, C-Cl in CCl 83.6; formed C-C in CC(C)=O 84.2, C-Cl in Clc1ccc(Cl)[nH]1 101.3; ΔH 194.4 - 185.5 = 8.9 kcal/mol